Conformers (computed, gas phase, atoms numbered as in the SMILES, hydrogens last, ±0.1 kcal/mol):

NC/C(=N\O)c1ccncc1[C@H](O)[C@@H]1CCCCN1:

conformer	shape	energy above the lowest (kcal/mol)
1	H20-N1-C2-C3 46°; N1-C2-C3-N4 68°; C3-N4-O5-H24 175°; C2-C3-C6-C7 -47°; C10-C11-C12-O13 -116°; C12 on C14 equatorial; hydrogen bond N1-H···N19 2.29 Å; hydrogen bond O13-H···N4 1.86 Å	0.00
2	H20-N1-C2-C3 68°; N1-C2-C3-N4 52°; C3-N4-O5-H24 -26°; C2-C3-C6-C7 -81°; C10-C11-C12-O13 102°; C12 on C14 axial; hydrogen bond N1-H···O13 2.24 Å; hydrogen bond O5-H···N1 1.83 Å	1.59
3	H20-N1-C2-C3 -62°; N1-C2-C3-N4 -71°; C3-N4-O5-H24 -178°; C2-C3-C6-C7 -110°; C10-C11-C12-O13 25°; hydrogen bond O13-H···N19 2.10 Å	2.41
4	H20-N1-C2-C3 61°; N1-C2-C3-N4 -69°; C3-N4-O5-H24 -169°; C2-C3-C6-C7 71°; C10-C11-C12-O13 -133°; hydrogen bond N1-H···O13 2.28 Å; hydrogen bond O13-H···N19 1.83 Å	2.44

O=C(C1CCCSCCC1)[C@H]1CCCCCCS1:

conformer	shape	energy above the lowest (kcal/mol)
1	O1-C2-C3-C4 -33°; O1-C2-C11-C12 -29°	0.00
2	O1-C2-C3-C4 -35°; O1-C2-C11-C12 -29°	1.11
3	O1-C2-C3-C4 112°; O1-C2-C11-C12 -43°	3.94
4	O1-C2-C3-C4 89°; O1-C2-C11-C12 -28°	4.03

C=CCN(C/C=N\O)Cc1nnc(N(C)[C@H]2CN2)o1:

conformer	shape	energy above the lowest (kcal/mol)
1	C1-C2-C3-N4 -126°; C2-C3-N4-C5 -167°; C3-N4-C5-C6 73°; N4-C5-C6-N7 -162°; C6-N7-O8-H28 179°	0.00
2	C1-C2-C3-N4 -11°; C2-C3-N4-C5 159°; C3-N4-C5-C6 -154°; N4-C5-C6-N7 -171°; C6-N7-O8-H28 177°	1.59
3	C1-C2-C3-N4 109°; C2-C3-N4-C5 -65°; C3-N4-C5-C6 -162°; N4-C5-C6-N7 -117°; C6-N7-O8-H28 180°	2.14
4	C1-C2-C3-N4 130°; C2-C3-N4-C5 -58°; C3-N4-C5-C6 -55°; N4-C5-C6-N7 -97°; C6-N7-O8-H28 178°	2.18
5	C1-C2-C3-N4 -126°; C2-C3-N4-C5 -161°; C3-N4-C5-C6 -57°; N4-C5-C6-N7 -100°; C6-N7-O8-H28 177°	2.23